Calculated geometry and vibrations of OCCOCOC[C@H]1CO1, C6H12O4 (isolated molecules, Å, at the energy minimum):

Vibrational wavenumbers, cm⁻¹: 34, 48, 64, 96, 140, 192, 254, 287, 350, 391, 437, 498, 535, 602, 685, 794, 822, 872, 912, 923, 965, 1000, 1009, 1070, 1102, 1109, 1126, 1162, 1163, 1169, 1189, 1212, 1251, 1286, 1305, 1323, 1356, 1376, 1398, 1411, 1443, 1463, 1470, 1486, 1494, 1499, 1520, 1535, 3006, 3023, 3049, 3058, 3088, 3102, 3106, 3115, 3136, 3150, 3211, 3697
Zero-point energy: 118.0 kcal/mol
Entropy at 298.15 K (vibrations below 60 cm^-1 counted as 60): 430.0 J/(mol K)
Rotational constants (GHz): 3.009, 0.650, 0.594

22
C6H12O4
H 1.6267 4.1110 -1.1842
H 1.8333 -0.1565 0.3004
H 0.6389 3.6173 0.2849
C -1.8572 -2.0095 0.7639
H -0.2716 1.3046 0.4065
C 0.9386 2.0184 -1.2006
H 0.0267 -3.0114 0.9769
H -0.6206 -2.3170 2.4779
H 1.3197 -1.7702 -0.3134
H -2.3045 -1.0627 1.0855
H -1.2621 -1.4308 -0.9769
O -1.8444 -2.1255 -0.6417
C 0.9919 -0.8163 0.1009
O 0.3333 -0.9928 1.3120
O 2.0860 2.2049 -0.3637
H 1.1802 1.8817 -2.2486
C 1.2119 3.3137 -0.5824
O 0.1630 -0.2460 -0.8995
H -2.4885 -2.8185 1.1319
C -0.1346 1.1265 -0.6619
H -1.0734 1.3299 -1.1770
C -0.4932 -2.1507 1.4089